Calculated reaction enthalpies from bond strengths (gas phase, 298.15 K, bond dissociation enthalpies in kJ/mol, machine-learned potential, ±2 kJ/mol):

C=CCC(=O)CC(=O)S + hydrogen, [H][H] → O=CCC(=O)S + propene, C=CC; broken C-C in C=CCC(=O)CC(=O)S 293.8, H-H in hydrogen, [H][H] 435.4; formed C-H in O=CCC(=O)S 377.1, C-H in propene, C=CC 365.6; ΔH 729.2 - 742.7 = -13.5 kJ/mol

C=CCC(=O)CC(=O)[Si](C)(C)C + hydrogen peroxide, OO → C=CCC(=O)O + C[Si](C)(C)C(=O)CO; broken C-C in C=CCC(=O)CC(=O)[Si](C)(C)C 323.0, O-O in hydrogen peroxide, OO 209.5; formed C-O in C=CCC(=O)O 456.6, C-O in C[Si](C)(C)C(=O)CO 373.7; ΔH 532.5 - 830.3 = -297.8 kJ/mol

CC#CC(=O)CC(=O)O + hydrogen chloride, Cl → CC#CC(=O)C(Cl)C(=O)O + hydrogen, [H][H]; broken C-H in CC#CC(=O)CC(=O)O 380.9, Cl-H in hydrogen chloride, Cl 431.1; formed C-Cl in CC#CC(=O)C(Cl)C(=O)O 284.6, H-H in hydrogen, [H][H] 435.4; ΔH 812.0 - 720.0 = 92.0 kJ/mol

CC(=O)C(=O)CC(=O)N(C)C + hydrogen, [H][H] → acetaldehyde, CC=O + CN(C)C(=O)CC=O; broken C-C in CC(=O)C(=O)CC(=O)N(C)C 317.1, H-H in hydrogen, [H][H] 435.4; formed C-H in acetaldehyde, CC=O 372.9, C-H in CN(C)C(=O)CC=O 375.2; ΔH 752.5 - 748.1 = 4.4 kJ/mol

CC(=O)C(=O)CC(N)=O + chlorine, ClCl → NC(=O)CC(=O)C(=O)CCl + hydrogen chloride, Cl; broken C-H in CC(=O)C(=O)CC(N)=O 399.8, Cl-Cl in chlorine, ClCl 242.0; formed C-Cl in NC(=O)CC(=O)C(=O)CCl 310.0, H-Cl in hydrogen chloride, Cl 431.1; ΔH 641.8 - 741.1 = -99.3 kJ/mol